Reaction enthalpies from bond strengths (calculated, gas phase, 298.15 K, bond dissociation enthalpies in kcal/mol, from a machine-learned potential, ±0.5 kcal/mol)

C=COC(=O)CC(C)=O + O -> C=COC(=O)CO + CC=O
Broken: C-C in C=COC(=O)CC(C)=O 77.4, O-H in O 118.6
Formed: C-O in C=COC(=O)CO 90.2, C-H in CC=O 89.1
ΔH = 196.0 - 179.3 = 16.7 kcal/mol